Computed positions (Å), a relaxed molecule. Atoms in the order of the SMILES, hydrogens last

C=C/C=C(\C#CC)C(=O)Br:

C3=C4 E: C2 and C8 on opposite sides

atom x y z
C1 1.719 2.639 0.826
C2 1.062 1.540 0.426
C3 -0.117 1.068 1.114
C4 -0.811 -0.035 0.747
C5 -0.442 -0.845 -0.368
C6 -0.147 -1.544 -1.307
C7 0.199 -2.393 -2.440
C8 -2.019 -0.503 1.470
O9 -2.659 -1.462 1.194
Br10 -2.580 0.582 3.014
H11 1.384 3.209 1.683
H12 2.600 2.987 0.308
H13 1.403 0.976 -0.431
H14 -0.458 1.632 1.970
H15 0.123 -1.840 -3.374
H16 -0.474 -3.246 -2.491
H17 1.217 -2.765 -2.345